Effects of one substituent (calculated, gas phase):

Length of the C-C bond

substituent	molecule	length of the C-C bond (Å)
vinyl	C=CCNC(=O)CCl	1.519
aminomethyl	NCCNC(=O)CCl	1.519
ethynyl	C#CCNC(=O)CCl	1.518
benzyl	O=C(CCl)NCCc1ccccc1	1.519
ethyl	CCCNC(=O)CCl	1.519
carbamoyl	NC(=O)CNC(=O)CCl	1.516
H	CNC(=O)CCl	1.519
4-pyridyl	O=C(CCl)NCc1ccncc1	1.518

Length of the C-N bond

substituent	molecule	length of the C-N bond (Å)
dimethylamino	CC(=O)OCNS(=O)(=O)CN(C)C	1.424
methylthio	CSCS(=O)(=O)NCOC(C)=O	1.429
benzyl	CC(=O)OCNS(=O)(=O)CCc1ccccc1	1.429
vinyl	C=CCS(=O)(=O)NCOC(C)=O	1.423
methylsulfonyl	CC(=O)OCNS(=O)(=O)CS(C)(=O)=O	1.438
cyano	CC(=O)OCNS(=O)(=O)CC#N	1.432
acetamido	CC(=O)NCS(=O)(=O)NCOC(C)=O	1.427
nitro	CC(=O)OCNS(=O)(=O)C[N+](=O)[O-]	1.434

Length of the C=O bond

substituent	molecule	length of the C=O bond (Å)
hydroxy	CC(=O)NCC(=O)Nc1cccc(O)c1	1.219
mercapto	CC(=O)NCC(=O)Nc1cccc(S)c1	1.218
carboxy	CC(=O)NCC(=O)Nc1cccc(C(=O)O)c1	1.217
isopropyl	CC(=O)NCC(=O)Nc1cccc(C(C)C)c1	1.219
dimethylamino	CC(=O)NCC(=O)Nc1cccc(N(C)C)c1	1.219
formyl	CC(=O)NCC(=O)Nc1cccc(C=O)c1	1.217
aminomethyl	CC(=O)NCC(=O)Nc1cccc(CN)c1	1.218
ethynyl	C#Cc1cccc(NC(=O)CNC(C)=O)c1	1.217